Bond dissociation enthalpies, calculated (gas phase, 298.15 K, from a machine-learned potential, ±0.5 kcal/mol):

FCCC(Cl)Cl

| bond | radicals formed | bond dissociation enthalpy (kcal/mol) |
| --- | --- | --- |
| C-F | fluorine atom ([F]) + [CH2]CC(Cl)Cl | 112.8 |
| C-C | [CH2]F + [CH2]C(Cl)Cl | 92.7 |
| C-C | [CH2]CF + Cl[CH]Cl | 88.4 |
| C-Cl | FCC[CH]Cl + chlorine atom ([Cl]) | 79.8 |
| C-H | F[CH]CC(Cl)Cl + hydrogen atom ([H]) | 100.0 |
| C-H | FC[CH]C(Cl)Cl + hydrogen atom ([H]) | 101.2 |
| C-H | FCC[C](Cl)Cl + hydrogen atom ([H]) | 95.9 |

N#CC(Cl)CCc1ccc(N)cc1

| bond | radicals formed | bond dissociation enthalpy (kcal/mol) |
| --- | --- | --- |
| C-C | [C]#N + Nc1ccc(CC[CH]Cl)cc1 | 113.8 |
| C-Cl | N#C[CH]CCc1ccc(N)cc1 + chlorine atom ([Cl]) | 73.1 |
| C-C | N#C[CH]Cl + [CH2]Cc1ccc(N)cc1 | 83.8 |
| C-C | [CH2]C(Cl)C#N + [CH2]c1ccc(N)cc1 | 79.5 |
| C-C | [CH2]CC(Cl)C#N + Nc1cc[c]cc1 | 105.4 |
| C-N | N#CC(Cl)CCc1cc[c]cc1 + amino radical ([NH2]) | 104.5 |
| C-H | N#C[C](Cl)CCc1ccc(N)cc1 + hydrogen atom ([H]) | 89.6 |
| C-H | N#CC(Cl)[CH]Cc1ccc(N)cc1 + hydrogen atom ([H]) | 99.2 |
| C-H | N#CC(Cl)C[CH]c1ccc(N)cc1 + hydrogen atom ([H]) | 89.1 |
| C-H | N#CC(Cl)CCc1[c]cc(N)cc1 + hydrogen atom ([H]) | 112.3 |
| C-H | N#CC(Cl)CCc1c[c]c(N)cc1 + hydrogen atom ([H]) | 113.2 |
| N-H | N#CC(Cl)CCc1ccc([NH])cc1 + hydrogen atom ([H]) | 91.1 |

N#CCCC(Cl)CC(=O)O

| bond | radicals formed | bond dissociation enthalpy (kcal/mol) |
| --- | --- | --- |
| C-C | [C]#N + [CH2]CC(Cl)CC(=O)O | 120.8 |
| C-C | [CH2]C#N + [CH2]C(Cl)CC(=O)O | 83.3 |
| C-C | [CH2]CC#N + O=C(O)C[CH]Cl | 89.6 |
| C-Cl | N#CCC[CH]CC(=O)O + chlorine atom ([Cl]) | 84.5 |
| C-C | N#CCC[CH]Cl + [CH2]C(=O)O | 84.2 |
| C-C | [CH2]C(Cl)CCC#N + O=[C]O | 91.5 |
| C-O | N#CCCC(Cl)C[C]=O + hydroxyl radical ([OH]) | 109.8 |
| C-H | N#C[CH]CC(Cl)CC(=O)O + hydrogen atom ([H]) | 93.2 |
| C-H | N#CC[CH]C(Cl)CC(=O)O + hydrogen atom ([H]) | 100.1 |
| C-H | N#CCC[C](Cl)CC(=O)O + hydrogen atom ([H]) | 96.8 |
| C-H | N#CCCC(Cl)[CH]C(=O)O + hydrogen atom ([H]) | 95.8 |
| O-H | N#CCCC(Cl)CC([O])=O + hydrogen atom ([H]) | 111.1 |

N#CCCC(Cl)[N+](=O)[O-]

| bond | radicals formed | bond dissociation enthalpy (kcal/mol) |
| --- | --- | --- |
| C-C | [C]#N + [CH2]CC(Cl)[N+](=O)[O-] | 119.1 |
| C-C | [CH2]C#N + [CH2]C(Cl)[N+](=O)[O-] | 82.5 |
| C-C | [CH2]CC#N + O=[N+]([O-])[CH]Cl | 86.2 |
| C-Cl | N#CCC[CH][N+](=O)[O-] + chlorine atom ([Cl]) | 76.2 |
| C-H | N#C[CH]CC(Cl)[N+](=O)[O-] + hydrogen atom ([H]) | 94.4 |
| C-H | N#CC[CH]C(Cl)[N+](=O)[O-] + hydrogen atom ([H]) | 100.9 |
| C-H | N#CCC[C](Cl)[N+](=O)[O-] + hydrogen atom ([H]) | 93.2 |
| C-N | N#CCC[CH]Cl + O=[N+][O-] | 53.0 |